**Bond dissociation enthalpies, computed (gas phase, 298.15 K, from a machine-learned potential, ±2 kJ/mol)**

COCNS(=O)(=O)C[N+](=O)[O-]

bond,radicals formed,bond dissociation enthalpy (kJ/mol)
C-O,[CH3] + [O]CNS(=O)(=O)C[N+](=O)[O-],357.4
C-O,C[O] + [CH2]NS(=O)(=O)C[N+](=O)[O-],361.1
C-N,[CH2]OC + [NH]S(=O)(=O)C[N+](=O)[O-],398.5
N-S,COC[NH] + O=[N+]([O-])C[S](=O)=O,337.1
C-S,COCN[S](=O)=O + [CH2][N+](=O)[O-],289.1
C-H,[CH2]OCNS(=O)(=O)C[N+](=O)[O-] + [H],409.1
C-H,CO[CH]NS(=O)(=O)C[N+](=O)[O-] + [H],404.5
N-H,COC[N]S(=O)(=O)C[N+](=O)[O-] + [H],450.4
C-H,COCNS(=O)(=O)[CH][N+](=O)[O-] + [H],424.1
C-N,[CH2]S(=O)(=O)NCOC + O=[N+][O-],239.7

COCS(=O)(=O)NCBr

bond,radicals formed,bond dissociation enthalpy (kJ/mol)
C-O,[CH3] + [O]CS(=O)(=O)NCBr,349.4
C-O,C[O] + [CH2]S(=O)(=O)NCBr,349.7
C-S,[CH2]OC + O=[S](=O)NCBr,285.1
N-S,COC[S](=O)=O + [NH]CBr,300.0
C-N,COCS([NH])(=O)=O + [CH2]Br,370.5
C-Br,[CH2]NS(=O)(=O)COC + [Br],269.6
C-H,[CH2]OCS(=O)(=O)NCBr + [H],411.1
C-H,CO[CH]S(=O)(=O)NCBr + [H],402.8
N-H,COCS(=O)(=O)[N]CBr + [H],437.2
C-H,COCS(=O)(=O)N[CH]Br + [H],401.5

COCS(=O)(=O)NCC(F)(F)F

bond,radicals formed,bond dissociation enthalpy (kJ/mol)
C-O,[CH3] + [O]CS(=O)(=O)NCC(F)(F)F,359.1
C-O,C[O] + [CH2]S(=O)(=O)NCC(F)(F)F,355.6
C-S,[CH2]OC + O=[S](=O)NCC(F)(F)F,289.1
N-S,COC[S](=O)=O + [NH]CC(F)(F)F,304.1
C-N,COCS([NH])(=O)=O + [CH2]C(F)(F)F,375.6
C-C,[CH2]NS(=O)(=O)COC + F[C](F)F,388.5
C-F,COCS(=O)(=O)NC[C](F)F + [F],534.4
C-H,[CH2]OCS(=O)(=O)NCC(F)(F)F + [H],410.3
C-H,CO[CH]S(=O)(=O)NCC(F)(F)F + [H],399.2
N-H,COCS(=O)(=O)[N]CC(F)(F)F + [H],432.3
C-H,COCS(=O)(=O)N[CH]C(F)(F)F + [H],402.6

COCS(=O)(=O)NCC(N)=O

bond,radicals formed,bond dissociation enthalpy (kJ/mol)
C-O,[CH3] + NC(=O)CNS(=O)(=O)C[O],356.6
C-O,C[O] + [CH2]S(=O)(=O)NCC(N)=O,361.5
C-S,[CH2]OC + NC(=O)CN[S](=O)=O,292.6
N-S,COC[S](=O)=O + [NH]CC(N)=O,303.0
C-N,COCS([NH])(=O)=O + [CH2]C(N)=O,367.8
C-C,[CH2]NS(=O)(=O)COC + N[C]=O,348.9
C-N,COCS(=O)(=O)NC[C]=O + [NH2],422.5
C-H,[CH2]OCS(=O)(=O)NCC(N)=O + [H],413.9
C-H,CO[CH]S(=O)(=O)NCC(N)=O + [H],404.0
N-H,COCS(=O)(=O)[N]CC(N)=O + [H],429.1
C-H,COCS(=O)(=O)N[CH]C(N)=O + [H],363.8
N-H,COCS(=O)(=O)NCC([NH])=O + [H],478.4

COCS(=O)(=O)NCC=O

bond,radicals formed,bond dissociation enthalpy (kJ/mol)
C-O,[CH3] + [O]CS(=O)(=O)NCC=O,352.6
C-O,C[O] + [CH2]S(=O)(=O)NCC=O,356.9
C-S,[CH2]OC + O=CCN[S](=O)=O,288.3
N-S,COC[S](=O)=O + [NH]CC=O,304.5
C-N,COCS([NH])(=O)=O + [CH2]C=O,344.1
C-C,[CH2]NS(=O)(=O)COC + [CH]=O,325.0
C-H,[CH2]OCS(=O)(=O)NCC=O + [H],405.2
C-H,CO[CH]S(=O)(=O)NCC=O + [H],393.7
N-H,COCS(=O)(=O)[N]CC=O + [H],438.7
C-H,COCS(=O)(=O)N[CH]C=O + [H],336.8
C-H,COCS(=O)(=O)NC[C]=O + [H],375.2

COCS(=O)(=O)NCCN

bond,radicals formed,bond dissociation enthalpy (kJ/mol)
C-O,[CH3] + NCCNS(=O)(=O)C[O],350.6
C-O,C[O] + [CH2]S(=O)(=O)NCCN,357.3
C-S,[CH2]OC + NCCN[S](=O)=O,285.1
N-S,COC[S](=O)=O + [NH]CCN,309.9
C-N,COCS([NH])(=O)=O + [CH2]CN,386.2
C-C,[CH2]NS(=O)(=O)COC + [CH2]N,332.1
C-N,[CH2]CNS(=O)(=O)COC + [NH2],366.6
C-H,[CH2]OCS(=O)(=O)NCCN + [H],411.5
C-H,CO[CH]S(=O)(=O)NCCN + [H],401.9
N-H,COCS(=O)(=O)[N]CCN + [H],432.4
C-H,COCS(=O)(=O)N[CH]CN + [H],389.6
C-H,COCS(=O)(=O)NC[CH]N + [H],395.1
N-H,COCS(=O)(=O)NCC[NH] + [H],426.2

COCS(=O)(=O)NCCO

bond,radicals formed,bond dissociation enthalpy (kJ/mol)
C-O,[CH3] + [O]CS(=O)(=O)NCCO,358.9
C-O,C[O] + [CH2]S(=O)(=O)NCCO,364.4
C-S,[CH2]OC + O=[S](=O)NCCO,293.3
N-S,COC[S](=O)=O + [NH]CCO,310.9
C-N,COCS([NH])(=O)=O + [CH2]CO,389.2
C-C,[CH2]NS(=O)(=O)COC + [CH2]O,353.3
C-O,[CH2]CNS(=O)(=O)COC + [OH],405.6
C-H,[CH2]OCS(=O)(=O)NCCO + [H],411.9
C-H,CO[CH]S(=O)(=O)NCCO + [H],408.7
N-H,COCS(=O)(=O)[N]CCO + [H],435.6
C-H,COCS(=O)(=O)N[CH]CO + [H],397.8
C-H,COCS(=O)(=O)NC[CH]O + [H],396.1
O-H,COCS(=O)(=O)NCC[O] + [H],447.0

COCS(=O)(=O)NCCl

bond,radicals formed,bond dissociation enthalpy (kJ/mol)
C-O,[CH3] + [O]CS(=O)(=O)NCCl,359.2
C-O,C[O] + [CH2]S(=O)(=O)NCCl,350.5
C-S,[CH2]OC + O=[S](=O)NCCl,285.5
N-S,COC[S](=O)=O + [NH]CCl,299.6
C-N,COCS([NH])(=O)=O + [CH2]Cl,366.9
C-Cl,[CH2]NS(=O)(=O)COC + [Cl],328.3
C-H,[CH2]OCS(=O)(=O)NCCl + [H],410.0
C-H,CO[CH]S(=O)(=O)NCCl + [H],393.1
N-H,COCS(=O)(=O)[N]CCl + [H],436.3
C-H,COCS(=O)(=O)N[CH]Cl + [H],398.5